# Geometry (calculated, gas phase, Å, at the energy minimum)

20
C6H11NOSi
H -0.8030 0.9973 0.3106
O -1.4212 -1.2942 -0.7761
C 1.3282 2.7405 -1.7913
H 1.8175 3.7018 -1.7347
H 0.3090 0.3218 -1.7979
H -1.7894 -2.1818 -0.7840
C 0.0019 0.2604 0.3320
Si -1.7782 -1.2607 1.9392
C 1.5506 1.7930 -0.8823
H 2.2348 1.9948 -0.0642
H -0.9770 -1.1822 3.1732
H 1.6658 -0.3340 -0.8879
H 0.6528 2.5720 -2.6199
C -0.6393 -1.1256 0.4126
N 1.1868 -3.0065 0.6042
H -2.7413 -0.1498 1.8642
H -2.4757 -2.5575 1.8535
C 0.8996 0.4458 -0.8915
C 0.4009 -2.1628 0.4945
H 0.5773 0.4277 1.2458

Structure: C=CCC[C@](O)([SiH3])C#N

9
C2H4FNO
C 0.3134 -0.3756 0.9806
H -0.3054 -0.1494 1.8455
H 1.3640 -0.3112 1.2528
O 0.2305 1.8186 0.1087
F 0.0400 -1.6699 0.5651
H -0.6423 0.7639 -2.0170
H -0.5752 -0.8525 -1.3718
N -0.4521 0.1354 -1.2593
C 0.0271 0.6407 -0.1048

Structure: NC(=O)CF

41
C12H25N3O
H -0.2272 -4.8906 -0.1516
H -0.7445 1.3015 2.8537
C -1.1480 -1.8209 -1.4737
H -1.2325 4.9913 -0.3362
H -1.0178 3.7105 1.8057
N 1.3314 2.4634 1.6718
C 1.0450 -1.0976 0.6187
N 1.2422 0.3505 0.5093
H -2.3476 1.7292 1.2369
H 0.8843 2.8456 -0.3907
H -2.2208 -3.6461 -1.0276
C 0.8939 1.0812 1.7297
H 1.8927 -3.6365 0.2325
C -0.2185 -3.8019 -0.2242
C -0.8281 3.2200 0.8457
C -1.2081 -3.3351 -1.2875
H 1.0523 4.2568 0.6604
H -1.4891 -1.3139 -0.5665
H -1.3898 3.4739 -1.2244
H -0.9630 -3.8201 -2.2376
H 0.0290 -1.2453 0.9765
C 0.6762 3.2344 0.6151
C 0.2698 -1.3711 -1.8057
C -1.5646 3.9556 -0.2611
H 2.2688 -1.5352 -1.0757
H -2.6394 3.9597 -0.0796
H 1.7144 -1.5388 1.3718
H 2.2142 0.5404 0.2915
H -1.8058 -1.4999 -2.2818
C 1.1952 -3.3208 -0.5463
H 1.5242 -3.7939 -1.4757
H 1.3705 0.6246 2.6063
C -1.2962 1.7715 0.9502
N -0.5364 0.9764 1.9183
H 0.5681 -1.8750 -2.7314
H -0.5279 -3.4224 0.7527
H 0.5139 0.4495 -1.2306
C 1.2666 -1.8000 -0.7197
O 0.3262 0.0186 -2.0811
H 2.3389 2.5158 1.5911
H -1.2125 1.2946 -0.0293

Structure: C[C@@H]1CN[C@H](NC[C@H]2CCCC[C@H]2O)NC1

41
C12H25N3O
H 0.2275 0.6985 2.3605
C -0.6916 3.5662 -1.1139
H -1.3606 0.8882 -3.1622
H 1.0504 -3.4527 3.5094
H -1.1449 -2.0356 1.9378
O 0.1763 -2.0521 -0.4624
N -0.2287 0.7590 -1.4143
H -0.6272 -3.9608 3.3962
H 2.5207 -3.4750 1.4093
C -0.7442 1.5399 -2.5425
H 1.3924 1.9951 -1.1871
H 0.1570 4.0092 -1.6611
H -2.4265 2.4265 -1.5729
C 0.8442 -1.2760 1.7523
H -1.0345 0.4699 -0.8665
H 0.8109 -5.2269 1.7883
H -1.0672 3.9751 -3.8360
H 1.7482 -1.2038 2.3710
H 0.2266 -1.2259 -0.9648
C 1.6083 -3.4808 0.8047
C 0.5859 1.6022 -0.5511
C 0.1734 -3.4552 2.8541
C -1.5328 2.7709 -2.1020
C 0.5051 -4.2030 1.5683
H -2.5149 4.4944 -2.9740
H 1.8367 -3.9949 -0.1293
H -2.5611 3.0521 -3.9867
C -1.9445 3.6217 -3.2918
C 0.3507 0.1335 1.4312
H -0.6472 0.0492 1.0037
N -0.2424 2.6944 -0.0291
H -1.2750 4.3853 -0.6929
H 2.1038 -1.5422 0.0401
H 0.2968 3.2291 0.6412
H 1.9449 1.3458 0.9271
H -0.3866 -4.2584 0.9406
H 0.1100 1.8519 -3.1509
C -0.2318 -2.0201 2.5400
C 1.2405 -2.0408 0.4838
N 1.2136 0.8197 0.4737
H -0.4621 -1.4737 3.4581

Structure: C[C@@H]1CN[C@@H](NC[C@H]2CCCC[C@H]2O)NC1